**Calculated acidities (gas phase, 298.15 K, machine-learned potential, ±0.02 eV)**

CSC12CCC1CCC(C(N)=O)C2

ion formed: atom, deprotonation enthalpy (eV)
CSC12CCC1CCC(C([NH-])=O)C2: N, 15.503
CSC12CCC1CC[C-](C(N)=O)C2: C, 16.101

CSC12CCNCCC1CC2

CSC12CC[N-]CCC1CC2: N, 16.697

CSC1C(C#N)NCC1(CN)B(O)O

CSC1C(C#N)NCC1(CN)B([O-])O: O, 14.849
CSC1[C-](C#N)NCC1(CN)B(O)O: C, 15.626